Vibrations, computed (isolated molecules, harmonic):

N#Cc1ccc(-c2ccc(C(F)F)s2)cc1, C12H7F2NS:

Vibrational wavenumbers, cm⁻¹: 26, 41, 50, 67, 98, 137, 167, 190, 246, 269, 346, 388, 407, 429, 472, 532, 548, 553, 586, 595, 611, 652, 688, 709, 738, 777, 791, 821, 851, 856, 904, 975, 981, 990, 1039, 1073, 1088, 1111, 1132, 1200, 1225, 1233, 1250, 1278, 1303, 1336, 1352, 1370, 1418, 1440, 1510, 1556, 1592, 1605, 1658, 2281, 3104, 3188, 3196, 3211, 3212, 3213, 3226
Zero-point energy: 418.1 kJ/mol
Entropy at 298.15 K (vibrations below 60 cm^-1 counted as 60): 495.3 J/(mol K)
Rotational constants (GHz): 1.823, 0.183, 0.173

C[C@H](OC(F)(F)F)c1cnnnc1NO, C6H7F3N4O2:

Vibrational wavenumbers, cm⁻¹: 8, 43, 62, 110, 139, 144, 190, 214, 242, 270, 285, 304, 370, 407, 443, 466, 519, 530, 559, 602, 630, 632, 639, 679, 710, 802, 822, 863, 923, 957, 984, 1038, 1064, 1083, 1092, 1118, 1148, 1199, 1225, 1272, 1288, 1318, 1332, 1366, 1394, 1421, 1428, 1463, 1498, 1507, 1558, 1610, 1627, 3056, 3091, 3141, 3151, 3185, 3574, 3589
Zero-point energy: 397.1 kJ/mol
Entropy at 298.15 K (vibrations below 60 cm^-1 counted as 60): 486.1 J/(mol K)
Rotational constants (GHz): 0.982, 0.386, 0.339

Cl[C@H]1CCC[C@H]1C1CC1, C8H13Cl:

Vibrational wavenumbers, cm⁻¹: 67, 92, 128, 147, 204, 274, 351, 410, 473, 602, 639, 725, 780, 810, 836, 844, 903, 907, 928, 930, 983, 1012, 1034, 1046, 1055, 1074, 1130, 1140, 1150, 1198, 1203, 1227, 1230, 1247, 1273, 1289, 1303, 1316, 1333, 1346, 1358, 1445, 1474, 1487, 1494, 1516, 1521, 2993, 3042, 3062, 3075, 3103, 3118, 3125, 3128, 3140, 3146, 3172, 3227, 3240
Zero-point energy: 511.4 kJ/mol
Entropy at 298.15 K (vibrations below 60 cm^-1 counted as 60): 393.1 J/(mol K)
Rotational constants (GHz): 2.051, 1.054, 0.832

Cl[C@H]1CCC[C@@H]1C1CC1, C8H13Cl:

Vibrational wavenumbers, cm⁻¹: 35, 74, 121, 162, 208, 294, 343, 375, 441, 648, 722, 742, 765, 811, 823, 836, 902, 914, 918, 934, 957, 1001, 1048, 1054, 1071, 1077, 1091, 1132, 1139, 1201, 1204, 1222, 1229, 1238, 1266, 1277, 1307, 1319, 1323, 1353, 1356, 1432, 1474, 1489, 1495, 1516, 1519, 3051, 3062, 3068, 3077, 3104, 3120, 3124, 3130, 3141, 3145, 3152, 3227, 3240
Zero-point energy: 511.4 kJ/mol
Entropy at 298.15 K (vibrations below 60 cm^-1 counted as 60): 395.5 J/(mol K)
Rotational constants (GHz): 2.194, 0.952, 0.809